# Geometry and vibrations of COCO[C@H]1[C@@H](C(N)=O)CN(CO)[C@H]1NO, C8H17N3O5 (computed, gas phase, Å, at the energy minimum)

33
C8H17N3O5
C -1.5750 0.8857 -3.4412
O -0.2149 1.2969 -3.4506
C 0.2406 1.6543 -2.2057
O 0.3705 0.4816 -1.4019
C 0.7797 0.7775 -0.0902
C -0.3592 1.0850 0.9341
C -1.7404 1.0777 0.2948
N -2.3000 -0.1348 0.0666
O -2.2986 2.1272 0.0164
C -0.1237 0.0988 2.0877
N 1.2547 -0.3503 1.8875
C 1.7581 -1.3853 2.7291
O 1.2257 -2.6957 2.4881
C 1.5534 -0.4198 0.4864
N 1.2643 -1.7296 -0.1166
O -0.1224 -2.0644 0.0825
H -1.6841 -0.0782 -2.9444
H -1.8807 0.7997 -4.4789
H -2.1960 1.6256 -2.9312
H 1.2252 2.1080 -2.3377
H -0.4451 2.3515 -1.7105
H 1.4608 1.6330 -0.1090
H -0.2296 2.1026 1.2926
H -3.1384 -0.1243 -0.4878
H -1.6879 -0.9357 -0.0064
H -0.8478 -0.7178 2.0713
H -0.2000 0.5949 3.0549
H 2.8435 -1.4189 2.6248
H 1.5016 -1.1503 3.7588
H 1.7029 -3.0339 1.7229
H 2.6276 -0.2999 0.3165
H 1.3185 -1.6177 -1.1254
H -0.0832 -2.5432 0.9225

Vibrational wavenumbers, cm⁻¹: 37, 59, 76, 90, 107, 134, 144, 163, 175, 193, 209, 225, 263, 287, 302, 322, 364, 397, 428, 442, 493, 518, 537, 569, 597, 624, 656, 682, 710, 760, 799, 818, 840, 916, 944, 970, 981, 987, 1025, 1029, 1044, 1079, 1096, 1132, 1139, 1147, 1166, 1189, 1198, 1210, 1222, 1246, 1256, 1290, 1296, 1328, 1338, 1349, 1360, 1372, 1379, 1400, 1405, 1414, 1420, 1445, 1462, 1490, 1498, 1501, 1521, 1536, 1541, 1552, 1645, 1748, 2999, 3021, 3024, 3039, 3045, 3054, 3068, 3085, 3097, 3114, 3131, 3154, 3490, 3506, 3673, 3695, 3778
Zero-point energy: 176.2 kcal/mol
Entropy at 298.15 K (vibrations below 60 cm^-1 counted as 60): 533.8 J/(mol K)
Rotational constants (GHz): 0.912, 0.372, 0.332